## Deprotonation enthalpies of C=CC1CC(S(C)(=O)=O)CCC1=O, calculated (isolated molecules, 298.15 K, ±2 kJ/mol)

| ion formed | atom | deprotonation enthalpy (kJ/mol) |
| --- | --- | --- |
| C=C[C-]1CC(S(C)(=O)=O)CCC1=O | C | 1424.7 |
| C=CC1CC(S(C)(=O)=O)C[CH-]C1=O | C | 1484.9 |
| C=CC1CC(S([CH2-])(=O)=O)CCC1=O | C | 1496.5 |
| C=CC1C[C-](S(C)(=O)=O)CCC1=O | C | 1502.1 |